# Deprotonation enthalpies of C=CCNC=CCC, calculated (isolated molecules, 298.15 K, from a machine-learned potential, ±0.02 eV)

{"ion_formed": "C=CC[N-]C=CCC", "atom": "N", "deprotonation_enthalpy_ev": 15.973}